Computed positions (Å), relaxed molecules. Atoms in the order of the SMILES, hydrogens last

## Nc1ccc(C(=O)CC(=O)[SiH3])cc1

{"atoms": ["N", "C", "C", "C", "C", "C", "O", "C", "C", "O", "Si", "C", "C", "H", "H", "H", "H", "H", "H", "H", "H", "H", "H", "H"],
 "positions": [[1.0, -4.45, 0.66], [0.66, -3.13, 0.44], [1.23, -2.1, 1.2], [0.85, -0.79, 1.0], [-0.12, -0.46, 0.05], [-0.54, 0.93, -0.2], [-1.36, 1.2, -1.07], [0.07, 2.05, 0.62], [-0.59, 3.39, 0.34], [-0.89, 4.12, 1.26], [-0.99, 3.96, -1.46], [-0.69, -1.48, -0.71], [-0.31, -2.8, -0.52], [0.82, -5.08, -0.09], [1.89, -4.6, 1.1], [1.98, -2.35, 1.94], [1.31, -0.02, 1.6], [0.0, 1.84, 1.69], [1.13, 2.13, 0.37], [-0.67, 5.4, -1.48], [-0.15, 3.27, -2.45], [-2.42, 3.77, -1.73], [-1.43, -1.23, -1.45], [-0.76, -3.58, -1.11]]}

Bonds of each atom but hydrogen, with their lengths:
N1: C2 1.38, H14 1.00, H15 1.00
C2: N1 1.38, C3 1.40, C13 1.40
C3: C2 1.40, C4 1.38, H16 1.08
C4: C3 1.38, C5 1.40, H17 1.08
C5: C4 1.40, C6 1.47, C12 1.39
C6: C5 1.47, O7 1.23, C8 1.52
O7: C6 1.23
C8: C6 1.52, C9 1.52, H18 1.09, H19 1.09
C9: C8 1.52, O10 1.21, Si11 1.93
O10: C9 1.21
Si11: C9 1.93, H20 1.48, H21 1.47, H22 1.47
C12: C5 1.39, C13 1.39, H23 1.08
C13: C2 1.40, C12 1.39, H24 1.08

Angles: N1–C2–C3 121°, N1–C2–C13 120°, C3–C2–C13 119°, C2–C3–C4 121°, C3–C4–C5 121°, C4–C5–C6 122°, C4–C5–C12 119°, C6–C5–C12 119°, C5–C6–O7 121°, C5–C6–C8 119°, O7–C6–C8 119°, C6–C8–C9 112°, C8–C9–O10 120°, C8–C9–Si11 121°, O10–C9–Si11 119°, C5–C12–C13 121°, C2–C13–C12 120°

## C=C[C@@H](N/C=C/C(C)=O)C(=O)OC

{"atoms": ["C", "C", "C", "N", "C", "C", "C", "C", "O", "C", "O", "O", "C", "H", "H", "H", "H", "H", "H", "H", "H", "H", "H", "H", "H", "H"],
 "positions": [[2.1, -0.58, -1.56], [1.0, 0.17, -1.5], [-0.26, -0.25, -0.79], [-0.73, 0.75, 0.13], [-0.19, 0.93, 1.37], [0.9, 0.3, 1.87], [1.4, 0.55, 3.21], [0.7, 1.55, 4.1], [2.39, -0.05, 3.62], [-1.37, -0.48, -1.8], [-2.34, 0.23, -1.92], [-1.14, -1.56, -2.54], [-2.12, -1.83, -3.54], [2.14, -1.55, -1.08], [2.98, -0.24, -2.08], [0.97, 1.15, -1.97], [-0.08, -1.2, -0.27], [-1.61, 1.18, -0.1], [-0.72, 1.65, 1.97], [1.46, -0.41, 1.28], [0.68, 2.54, 3.64], [-0.33, 1.24, 4.29], [1.23, 1.61, 5.04], [-2.17, -1.0, -4.25], [-1.8, -2.73, -4.04], [-3.1, -1.97, -3.09]]}

Bonds of each atom but hydrogen, with their lengths:
C1: C2 1.33, H14 1.08, H15 1.08
C2: C1 1.33, C3 1.51, H16 1.09
C3: C2 1.51, N4 1.44, C10 1.52, H17 1.10
N4: C3 1.44, C5 1.36, H18 1.01
C5: N4 1.36, C6 1.35, H19 1.08
C6: C5 1.35, C7 1.45, H20 1.08
C7: C6 1.45, C8 1.51, O9 1.23
C8: C7 1.51, H21 1.09, H22 1.09, H23 1.08
O9: C7 1.23
C10: C3 1.52, O11 1.21, O12 1.33
O11: C10 1.21
O12: C10 1.33, C13 1.43
C13: O12 1.43, H24 1.09, H25 1.08, H26 1.09

Angles: C1–C2–C3 124°, C2–C3–N4 112°, C2–C3–C10 110°, N4–C3–C10 107°, C3–N4–C5 123°, N4–C5–C6 126°, C5–C6–C7 123°, C6–C7–C8 120°, C6–C7–O9 120°, C8–C7–O9 120°, C3–C10–O11 124°, C3–C10–O12 112°, O11–C10–O12 124°, C10–O12–C13 115°

C3 [C@@H]: H17, N4, C10 clockwise seen from C2
C5=C6 E: N4 and C7 on opposite sides